Effects of one substituent, calculated (isolated molecules, 298.15 K, ±0.5 kcal/mol)

**Bond dissociation enthalpy**

| substituent | molecule | product | bond dissociation enthalpy (kcal/mol) |
| --- | --- | --- | --- |
| ethynyl | C#CCNC(=O)NCC(F)(F)F | C#C[CH]NC(=O)NCC(F)(F)F + [H] | 82.4 |
| methylsulfonyl | CS(=O)(=O)CNC(=O)NCC(F)(F)F | CS(=O)(=O)[CH]NC(=O)NCC(F)(F)F + [H] | 93.9 |
| acetoxy | CC(=O)OCNC(=O)NCC(F)(F)F | CC(=O)O[CH]NC(=O)NCC(F)(F)F + [H] | 99.3 |
| hydroxymethyl | O=C(NCCO)NCC(F)(F)F | O=C(N[CH]CO)NCC(F)(F)F + [H] | 93.8 |
| bromo | O=C(NCBr)NCC(F)(F)F | O=C(N[CH]Br)NCC(F)(F)F + [H] | 96.9 |
| tert-butyl | CC(C)(C)CNC(=O)NCC(F)(F)F | CC(C)(C)[CH]NC(=O)NCC(F)(F)F + [H] | 94.8 |
| formyl | O=CCNC(=O)NCC(F)(F)F | O=C[CH]NC(=O)NCC(F)(F)F + [H] | 79.3 |
| aminomethyl | NCCNC(=O)NCC(F)(F)F | NC[CH]NC(=O)NCC(F)(F)F + [H] | 93.3 |
| acetyl | CC(=O)CNC(=O)NCC(F)(F)F | CC(=O)[CH]NC(=O)NCC(F)(F)F + [H] | 81.0 |
| cyano | N#CCNC(=O)NCC(F)(F)F | N#C[CH]NC(=O)NCC(F)(F)F + [H] | 85.1 |
| fluoro | O=C(NCF)NCC(F)(F)F | O=C(N[CH]F)NCC(F)(F)F + [H] | 99.0 |
| nitro | O=C(NC[N+](=O)[O-])NCC(F)(F)F | O=C(N[CH][N+](=O)[O-])NCC(F)(F)F + [H] | 88.4 |
| phenyl | O=C(NCc1ccccc1)NCC(F)(F)F | O=C(N[CH]c1ccccc1)NCC(F)(F)F + [H] | 84.6 |
| trifluoromethyl | O=C(NCC(F)(F)F)NCC(F)(F)F | O=C(N[CH]C(F)(F)F)NCC(F)(F)F + [H] | 95.2 |
| methylthio | CSCNC(=O)NCC(F)(F)F | CS[CH]NC(=O)NCC(F)(F)F + [H] | 91.4 |
| mercapto | O=C(NCS)NCC(F)(F)F | O=C(N[CH]S)NCC(F)(F)F + [H] | 93.1 |
| H | CNC(=O)NCC(F)(F)F | [CH2]NC(=O)NCC(F)(F)F + [H] | 94.2 |
| carbamoyl | NC(=O)CNC(=O)NCC(F)(F)F | NC(=O)[CH]NC(=O)NCC(F)(F)F + [H] | 84.4 |
| benzyl | O=C(NCCc1ccccc1)NCC(F)(F)F | O=C(N[CH]Cc1ccccc1)NCC(F)(F)F + [H] | 95.6 |
| dimethylamino | CN(C)CNC(=O)NCC(F)(F)F | CN(C)[CH]NC(=O)NCC(F)(F)F + [H] | 92.3 |
| vinyl | C=CCNC(=O)NCC(F)(F)F | C=C[CH]NC(=O)NCC(F)(F)F + [H] | 79.7 |
| methyl | CCNC(=O)NCC(F)(F)F | C[CH]NC(=O)NCC(F)(F)F + [H] | 93.9 |
| acetamido | CC(=O)NCNC(=O)NCC(F)(F)F | CC(=O)N[CH]NC(=O)NCC(F)(F)F + [H] | 93.5 |
| hydroxy | O=C(NCO)NCC(F)(F)F | O=C(N[CH]O)NCC(F)(F)F + [H] | 96.7 |
| methoxycarbonyl | COC(=O)CNC(=O)NCC(F)(F)F | COC(=O)[CH]NC(=O)NCC(F)(F)F + [H] | 83.9 |
| cyclopropyl | O=C(NCC1CC1)NCC(F)(F)F | O=C(N[CH]C1CC1)NCC(F)(F)F + [H] | 93.0 |
| amino | NCNC(=O)NCC(F)(F)F | N[CH]NC(=O)NCC(F)(F)F + [H] | 92.9 |
| chloro | O=C(NCCl)NCC(F)(F)F | O=C(N[CH]Cl)NCC(F)(F)F + [H] | 96.2 |
| ethyl | CCCNC(=O)NCC(F)(F)F | CC[CH]NC(=O)NCC(F)(F)F + [H] | 93.8 |
| carboxy | O=C(O)CNC(=O)NCC(F)(F)F | O=C(O)[CH]NC(=O)NCC(F)(F)F + [H] | 83.6 |
| methoxy | COCNC(=O)NCC(F)(F)F | CO[CH]NC(=O)NCC(F)(F)F + [H] | 97.0 |
| isopropyl | CC(C)CNC(=O)NCC(F)(F)F | CC(C)[CH]NC(=O)NCC(F)(F)F + [H] | 94.1 |

| substituent | molecule | product | bond dissociation enthalpy (kcal/mol) |
| --- | --- | --- | --- |
| ethyl | CCCC(N)CC1CC1 | CCC[C](N)CC1CC1 + [H] | 91.1 |
| methylthio | CSCC(N)CC1CC1 | CSC[C](N)CC1CC1 + [H] | 90.3 |
| acetoxy | CC(=O)OCC(N)CC1CC1 | CC(=O)OC[C](N)CC1CC1 + [H] | 88.9 |
| methyl | CCC(N)CC1CC1 | CC[C](N)CC1CC1 + [H] | 90.6 |
| chloro | NC(CCl)CC1CC1 | N[C](CCl)CC1CC1 + [H] | 88.6 |
| hydroxy | NC(CO)CC1CC1 | N[C](CO)CC1CC1 + [H] | 92.6 |
| ethynyl | C#CCC(N)CC1CC1 | C#CC[C](N)CC1CC1 + [H] | 91.8 |
| acetyl | CC(=O)CC(N)CC1CC1 | CC(=O)C[C](N)CC1CC1 + [H] | 91.0 |
| methoxy | COCC(N)CC1CC1 | COC[C](N)CC1CC1 + [H] | 90.7 |
| fluoro | NC(CF)CC1CC1 | N[C](CF)CC1CC1 + [H] | 90.9 |
| tert-butyl | CC(C)(C)CC(N)CC1CC1 | CC(C)(C)C[C](N)CC1CC1 + [H] | 90.2 |
| carbamoyl | NC(=O)CC(N)CC1CC1 | N[C](CC(N)=O)CC1CC1 + [H] | 91.0 |
| H | CC(N)CC1CC1 | C[C](N)CC1CC1 + [H] | 90.9 |
| bromo | NC(CBr)CC1CC1 | N[C](CBr)CC1CC1 + [H] | 83.8 |
| methoxycarbonyl | COC(=O)CC(N)CC1CC1 | COC(=O)C[C](N)CC1CC1 + [H] | 91.4 |
| acetamido | CC(=O)NCC(N)CC1CC1 | CC(=O)NC[C](N)CC1CC1 + [H] | 92.7 |
| formyl | NC(CC=O)CC1CC1 | N[C](CC=O)CC1CC1 + [H] | 90.2 |
| carboxy | NC(CC(=O)O)CC1CC1 | N[C](CC(=O)O)CC1CC1 + [H] | 91.5 |
| hydroxymethyl | NC(CCO)CC1CC1 | N[C](CCO)CC1CC1 + [H] | 91.2 |
| amino | NCC(N)CC1CC1 | NC[C](N)CC1CC1 + [H] | 90.0 |
| nitro | NC(CC1CC1)C[N+](=O)[O-] | N[C](CC1CC1)C[N+](=O)[O-] + [H] | 88.9 |
| phenyl | NC(Cc1ccccc1)CC1CC1 | N[C](Cc1ccccc1)CC1CC1 + [H] | 91.5 |
| trifluoromethyl | NC(CC1CC1)CC(F)(F)F | N[C](CC1CC1)CC(F)(F)F + [H] | 90.7 |
| mercapto | NC(CS)CC1CC1 | N[C](CS)CC1CC1 + [H] | 89.5 |
| cyano | N#CCC(N)CC1CC1 | N#CC[C](N)CC1CC1 + [H] | 91.8 |
| methylsulfonyl | CS(=O)(=O)CC(N)CC1CC1 | CS(=O)(=O)C[C](N)CC1CC1 + [H] | 89.0 |
| benzyl | NC(CCc1ccccc1)CC1CC1 | N[C](CCc1ccccc1)CC1CC1 + [H] | 91.5 |
| dimethylamino | CN(C)CC(N)CC1CC1 | CN(C)C[C](N)CC1CC1 + [H] | 89.6 |
| isopropyl | CC(C)CC(N)CC1CC1 | CC(C)C[C](N)CC1CC1 + [H] | 90.6 |
| cyclopropyl | NC(CC1CC1)CC1CC1 | N[C](CC1CC1)CC1CC1 + [H] | 90.7 |
| aminomethyl | NCCC(N)CC1CC1 | NCC[C](N)CC1CC1 + [H] | 90.3 |
| vinyl | C=CCC(N)CC1CC1 | C=CC[C](N)CC1CC1 + [H] | 91.1 |

**Proton affinity**

| substituent | molecule | product | proton affinity (kcal/mol) |
| --- | --- | --- | --- |
| trifluoromethoxy | OCC(COC(F)(F)F)c1ccc(F)cc1 | [OH2+]CC(COC(F)(F)F)c1ccc(F)cc1 | 194.5 |
| methoxy | COCC(CO)c1ccc(F)cc1 | COCC(C[OH2+])c1ccc(F)cc1 | 207.5 |
| isopropyl | CC(C)CC(CO)c1ccc(F)cc1 | CC(C)CC(C[OH2+])c1ccc(F)cc1 | 194.3 |
| isopropenyl | C=C(C)CC(CO)c1ccc(F)cc1 | C=C(C)CC(C[OH2+])c1ccc(F)cc1 | 199.1 |
| H | CC(CO)c1ccc(F)cc1 | CC(C[OH2+])c1ccc(F)cc1 | 192.7 |
| propynyl | CC#CCC(CO)c1ccc(F)cc1 | CC#CCC(C[OH2+])c1ccc(F)cc1 | 203.0 |
| 4-aminophenyl | Nc1ccc(CC(CO)c2ccc(F)cc2)cc1 | Nc1ccc(CC(C[OH2+])c2ccc(F)cc2)cc1 | 202.6 |